# Computed acidities of N#CCC(=O)NCCl (gas phase, 298.15 K, machine-learned potential, ±0.02 eV)

{"ion_formed": "N#C[CH-]C(=O)NCCl", "atom": "C", "deprotonation_enthalpy_ev": 14.500}
{"ion_formed": "N#CCC(=O)[N-]CCl", "atom": "N", "deprotonation_enthalpy_ev": 14.613}